**Electron affinities of radicals (computed, gas phase, 298.15 K, ±2 kJ/mol)**

radical: anion; electron affinity (kJ/mol)
N=C[CH]C=O: N=C[CH-]C=O; 250.0
CCCC(C)OC(=O)[CH]S: CCCC(C)OC(=O)[CH-]S; 167.6
CCCC(C)OC(=O)C[S]: CCCC(C)OC(=O)C[S-]; 235.4
[CH2]S(=O)(=O)C1CCC=CC1Oc1ccccc1: [CH2-]S(=O)(=O)C1CCC=CC1Oc1ccccc1; 226.7
[CH2]S(=O)(=O)c1c(S)cccc1-c1ccccc1: [CH2-]S(=O)(=O)c1c(S)cccc1-c1ccccc1; 252.7
CS(=O)(=O)c1c([S])cccc1-c1ccccc1: CS(=O)(=O)c1c([S-])cccc1-c1ccccc1; 294.8
[O]CC1C=CC(O)C=C1: [O-]CC1C=CC(O)C=C1; 259.6
[O]C1C=CC(CO)C=C1: [O-]C1C=CC(CO)C=C1; 218.0
N#CC(N)([CH]C(=O)O)CC1CCC1: N#CC(N)([CH-]C(=O)O)CC1CCC1; 245.2
N#CC(N)(CC([O])=O)CC1CCC1: N#CC(N)(CC(=O)[O-])CC1CCC1; 397.1